Bond lengths and angles (calculated, gas phase, atoms numbered as in the SMILES, hydrogens last):

O=P(O)(O)O[C@@H]1C[C@H](O)CO1

bond	length (Å)
O1=P2	1.456
P2-O3	1.576
P2-O4	1.564
P2-O5	1.589
O5-C6	1.421
C6-C7	1.533
C7-C8	1.537
C8-O9	1.401
C8-C10	1.524
C10-O11	1.436
O11-C6	1.416

angle	value (degrees)
O1-P2-O3	117.0
O1-P2-O4	112.9
O1-P2-O5	114.5
O3-P2-O4	102.7
O3-P2-O5	105.1
O4-P2-O5	103.1
P2-O5-C6	119.6
O5-C6-C7	114.9
O5-C6-O11	108.3
C7-C6-O11	106.9
C6-C7-C8	105.4
C7-C8-O9	114.2
C7-C8-C10	101.5
O9-C8-C10	113.1

O=[N+]([O-])[C@@H]1C[C@H](CO)CO1

bond	length (Å)
O1=N2	1.218
N2-O3	1.220
N2-C4	1.538
C4-C5	1.520
C5-C6	1.536
C6-C7	1.516
C7-O8	1.419
C6-C9	1.537
C9-O10	1.438
O10-C4	1.368

angle	value (degrees)
O1-N2-O3	126.0
O1-N2-C4	118.5
O3-N2-C4	115.5
N2-C4-C5	108.5
N2-C4-O10	110.9
C5-C4-O10	107.6
C4-C5-C6	103.2
C5-C6-C7	112.7
C5-C6-C9	103.9
C7-C6-C9	111.6
C6-C7-O8	107.3
C6-C9-O10	107.1
C9-O10-C4	109.6

O=[N+]([O-])[C@@H]1C[C@@H](c2ccccc2)CO1

bond	length (Å)
O1=N2	1.217
N2-O3	1.221
N2-C4	1.536
C4-C5	1.517
C5-C6	1.535
C6-C7	1.505
C7:C8	1.397
C8:C9	1.389
C9:C10	1.392
C10:C11	1.389
C11:C12	1.392
C6-C13	1.535
C13-O14	1.441
O14-C4	1.370
C12:C7	1.393

angle	value (degrees)
O1-N2-O3	126.1
O1-N2-C4	118.2
O3-N2-C4	115.6
N2-C4-C5	107.6
N2-C4-O14	110.6
C5-C4-O14	107.3
C4-C5-C6	101.6
C5-C6-C7	115.0
C5-C6-C13	101.9
C7-C6-C13	114.1
C6-C7-C8	121.1
C6-C7-C12	120.2
C8-C7-C12	118.6
C7-C8-C9	120.7

O=[N+]([O-])[C@@H]1C[C@H](c2ccccc2)CO1

bond	length (Å)
O1=N2	1.220
N2-O3	1.218
N2-C4	1.530
C4-C5	1.536
C5-C6	1.542
C6-C7	1.505
C7:C8	1.397
C8:C9	1.389
C9:C10	1.392
C10:C11	1.389
C11:C12	1.392
C6-C13	1.529
C13-O14	1.433
O14-C4	1.374
C12:C7	1.393

angle	value (degrees)
O1-N2-O3	126.0
O1-N2-C4	115.7
O3-N2-C4	118.2
N2-C4-C5	107.4
N2-C4-O14	110.9
C5-C4-O14	108.5
C4-C5-C6	103.7
C5-C6-C7	114.8
C5-C6-C13	102.4
C7-C6-C13	113.9
C6-C7-C8	120.8
C6-C7-C12	120.4
C8-C7-C12	118.7
C7-C8-C9	120.6

O=[N+]([O-])[C@@H]1CO[C@H](Br)C1

bond	length (Å)
O1=N2	1.217
N2-O3	1.220
N2-C4	1.512
C4-C5	1.537
C5-O6	1.430
O6-C7	1.376
C7-Br8	1.989
C7-C9	1.517
C9-C4	1.524

angle	value (degrees)
O1-N2-O3	125.4
O1-N2-C4	118.1
O3-N2-C4	116.4
N2-C4-C5	111.4
N2-C4-C9	113.0
C5-C4-C9	104.6
C4-C5-O6	105.4
C5-O6-C7	107.7
O6-C7-Br8	110.9
O6-C7-C9	105.7
Br8-C7-C9	109.4
C7-C9-C4	102.1

O=[N+]([O-])[C@@H]1CO[C@@H](CO)C1

bond	length (Å)
O1=N2	1.221
N2-O3	1.222
N2-C4	1.498
C4-C5	1.546
C5-O6	1.413
O6-C7	1.428
C7-C8	1.512
C8-O9	1.412
C7-C10	1.524
C10-C4	1.525

angle	value (degrees)
O1-N2-O3	125.3
O1-N2-C4	117.2
O3-N2-C4	117.5
N2-C4-C5	108.4
N2-C4-C10	111.8
C5-C4-C10	104.0
C4-C5-O6	106.1
C5-O6-C7	107.2
O6-C7-C8	107.3
O6-C7-C10	103.5
C8-C7-C10	115.2
C7-C8-O9	111.9
C7-C10-C4	103.5